Calculated deprotonation enthalpies (isolated molecules, 298.15 K, machine-learned potential, ±1.7 kJ/mol)

OCSCO:

ion formed	atom	deprotonation enthalpy (kJ/mol)
[O-]CSCO	O	1462

OCSCS:

ion formed	atom	deprotonation enthalpy (kJ/mol)
OCSC[S-]	S	1406